Computed enthalpies of isomers (isolated molecules, 298.15 K):

**C12H18N2OS (±0.011 eV)**

isomer                            ΔH relative to the lowest isomer listed (eV)
CC[C@@H]1c2ncc(OC)cc2NC[C@@H]1SC  0.049
CC[C@@H]1c2ncc(OC)cc2NC[C@H]1SC   0.000

**C6H9F3O (±0.02 eV)**

isomer                       ΔH relative to the lowest isomer listed (eV)
COC[C@@H]1C[C@H]1C(F)(F)F    1.248
CC[C@@H]1C[C@H]1OC(F)(F)F    0.864
FC(F)[C@@H]1CCCO[C@@H]1F     0.294
C[C@@H]1CO[C@H](C(F)(F)F)C1  0.178
CC[C@@H](CC=O)C(F)(F)F       0.058
CC[C@@H](C=O)CC(F)(F)F       0.055
C[C@@H](CC=O)CC(F)(F)F       0.040
CC(C)(C=O)CC(F)(F)F          0.000

**C9H12O5 (±0.01 eV)**

isomer                      ΔH relative to the lowest isomer listed (eV)
C=C(CO/C=C\C(=O)OC)C(=O)OC  0.141
C=C(CO/C=C/C(=O)OC)C(=O)OC  0.000

**C8H12O2 (±0.009 eV)**

isomer               ΔH relative to the lowest isomer listed (eV)
CC(C)/C=C\C(C=O)C=O  0.039
CC(C)/C=C/C(C=O)C=O  0.000

**C5H12N2O (±0.016 eV)**

isomer            ΔH relative to the lowest isomer listed (eV)
N[C@@H]1CNCCCO1   0.232
NCC[C@@H](N)CC=O  0.000

**C8H13NOS (±0.009 eV)**

isomer                             ΔH relative to the lowest isomer listed (eV)
CC(=O)[C@@H]1SCC[C@H]2CN[C@@H]21   0.165
CC(=O)[C@@H]1SCC[C@@H]2CN[C@H]21   0.152
CC(=O)[C@@H]1SCC[C@@H]2CN[C@@H]21  0.017
CC(=O)[C@@H]1SCC[C@H]2CN[C@H]21    0.000

**C6H10O2 (±0.008 eV)**

isomer                 ΔH relative to the lowest isomer listed (eV)
O=C[C@@H]1CC[C@H]1CO   0.022
O=C[C@@H]1CC[C@@H]1CO  0.000

**C6H10OS (±0.008 eV)**

isomer         ΔH relative to the lowest isomer listed (eV)
COC/C=C\C=C/S  0.071
COC/C=C\C=C\S  0.064
COC/C=C/C=C\S  0.005
COC/C=C/C=C/S  0.000